# Conformers (calculated, gas phase, atoms numbered as in the SMILES, hydrogens last, from a machine-learned potential, ±0.004 eV)

## O=C(OCO)OCC(F)F

conformer: shape | ΔE (eV)
1: O1-C2-O3-C4 -2°; C2-O3-C4-O5 67°; O3-C4-O5-H13 -75°; O1-C2-O6-C7 2°; C2-O6-C7-C8 -80°; hydrogen bond O5-H···O1 2.23 Å | 0.000
2: O1-C2-O3-C4 -1°; C2-O3-C4-O5 68°; O3-C4-O5-H13 -75°; O1-C2-O6-C7 -1°; C2-O6-C7-C8 -175°; hydrogen bond O5-H···O1 2.24 Å | 0.013
3: O1-C2-O3-C4 2°; C2-O3-C4-O5 -68°; O3-C4-O5-H13 74°; O1-C2-O6-C7 -4°; C2-O6-C7-C8 -107°; hydrogen bond O5-H···O1 2.23 Å | 0.021
4: O1-C2-O3-C4 2°; C2-O3-C4-O5 -67°; O3-C4-O5-H13 74°; O1-C2-O6-C7 -4°; C2-O6-C7-C8 -101°; hydrogen bond O5-H···O1 2.22 Å | 0.053
5: O1-C2-O3-C4 0°; C2-O3-C4-O5 -67°; O3-C4-O5-H13 74°; O1-C2-O6-C7 180°; C2-O6-C7-C8 -177°; hydrogen bond O5-H···O1 2.22 Å | 0.130

## Cc1ccc([C@H](C#N)CP(C)C)cc1

1: C4-C5-C6-C7 48°; C5-C6-C9-P10 -60°; C6-C9-P10-C11 -168° | 0.000
2: C4-C5-C6-C7 -148°; C5-C6-C9-P10 -172°; C6-C9-P10-C11 -91° | 0.041
3: C4-C5-C6-C7 50°; C5-C6-C9-P10 -64°; C6-C9-P10-C11 -76° | 0.076
4: C4-C5-C6-C7 33°; C5-C6-C9-P10 -172°; C6-C9-P10-C11 176° | 0.083
5: C4-C5-C6-C7 -118°; C5-C6-C9-P10 -66°; C6-C9-P10-C11 66° | 0.116

## O=N[C@H](CC(=O)O)c1ccco1

1: O1-N2-C3-C4 1°; N2-C3-C4-C5 67°; C3-C4-C5-O6 23°; C4-C5-O7-H16 -178°; N2-C3-C8-C9 -101° | 0.000
2: O1-N2-C3-C4 1°; N2-C3-C4-C5 162°; C3-C4-C5-O6 -25°; C4-C5-O7-H16 178°; N2-C3-C8-C9 -110° | 0.038
3: O1-N2-C3-C4 0°; N2-C3-C4-C5 68°; C3-C4-C5-O6 21°; C4-C5-O7-H16 -178°; N2-C3-C8-C9 42° | 0.047
4: O1-N2-C3-C4 0°; N2-C3-C4-C5 60°; C3-C4-C5-O6 -153°; C4-C5-O7-H16 179°; N2-C3-C8-C9 -103° | 0.059
5: O1-N2-C3-C4 -124°; N2-C3-C4-C5 172°; C3-C4-C5-O6 -13°; C4-C5-O7-H16 178°; N2-C3-C8-C9 -94° | 0.070

## O=C(/C=C(/O)F)Cc1ccco1

1: O1-C2-C3-C4 0°; C3-C4-O5-H14 -180°; O1-C2-C7-C8 -138°; C2-C7-C8-C9 -117° | 0.000
2: O1-C2-C3-C4 1°; C3-C4-O5-H14 179°; O1-C2-C7-C8 125°; C2-C7-C8-C9 -90° | 0.000
3: O1-C2-C3-C4 3°; C3-C4-O5-H14 -179°; O1-C2-C7-C8 -125°; C2-C7-C8-C9 89° | 0.000
4: O1-C2-C3-C4 167°; C3-C4-O5-H14 -3°; O1-C2-C7-C8 112°; C2-C7-C8-C9 121° | 0.006
5: O1-C2-C3-C4 173°; C3-C4-O5-H14 -179°; O1-C2-C7-C8 100°; C2-C7-C8-C9 -64° | 0.032

## O=C(/C=C(\O)F)Cc1ccco1

1: O1-C2-C3-C4 0°; C3-C4-O5-H14 0°; O1-C2-C7-C8 -161°; C2-C7-C8-C9 -108°; hydrogen bond O5-H···O1 1.53 Å | 0.000
2: O1-C2-C3-C4 0°; C3-C4-O5-H14 0°; O1-C2-C7-C8 -156°; C2-C7-C8-C9 96°; hydrogen bond O5-H···O1 1.54 Å | 0.010
3: O1-C2-C3-C4 0°; C3-C4-O5-H14 0°; O1-C2-C7-C8 134°; C2-C7-C8-C9 -97°; hydrogen bond O5-H···O1 1.56 Å | 0.014

## CS(=O)(=O)[C@H]1CCC=C1O

1: C1-S2-C5-C6 -58°; C8-C9-O10-H20 155°; hydrogen bond O10-H···O3 2.01 Å | 0.000
2: C1-S2-C5-C6 76°; C8-C9-O10-H20 146°; hydrogen bond O10-H···O4 2.03 Å | 0.071
3: C1-S2-C5-C6 -178°; C8-C9-O10-H20 -1° | 0.109
4: C1-S2-C5-C6 -64°; C8-C9-O10-H20 -1° | 0.211